Conformers of COCC#CCCN (computed, gas phase, atoms numbered as in the SMILES, hydrogens last, ±0.1 kcal/mol)

conformer: shape, energy above the lowest (kcal/mol)
- 1: C1-O2-C3-C4 66°; C5-C6-C7-N8 -59°; C6-C7-N8-H18 -61°, 0.00
- 2: C1-O2-C3-C4 67°; C5-C6-C7-N8 58°; C6-C7-N8-H18 -55°, 0.04
- 3: C1-O2-C3-C4 -67°; C5-C6-C7-N8 -58°; C6-C7-N8-H18 -60°, 0.06
- 4: C1-O2-C3-C4 -66°; C5-C6-C7-N8 -63°; C6-C7-N8-H18 63°, 0.10
- 5: C1-O2-C3-C4 66°; C5-C6-C7-N8 63°; C6-C7-N8-H18 180°, 0.26